Computed enthalpies of isomers (isolated molecules, 298.15 K, from a machine-learned potential, ±1 kJ/mol):

C18H21NOS:

| isomer | relative enthalpy (kJ/mol) |
| --- | --- |
| C[C@@H](c1cncc2ccc3c(c12)CCS3)[C@H]1CCCCO1 | 0 |
| C[C@@H](c1cncc2ccc3c(c12)CCS3)[C@@H]1CCCCO1 | 2 |

C6H14NP:

| isomer | relative enthalpy (kJ/mol) |
| --- | --- |
| C/C(=C\P(C)C)CN | 0 |
| C/C(=C/P(C)C)CN | 2 |